**Computed bond lengths and angles of OCC=C=CCC1CC1 (gas phase, atoms numbered as in the SMILES, hydrogens last)**

bond: length (Å)
- O1-C2: 1.421
- C2-C3: 1.502
- C3=C4: 1.310
- C4=C5: 1.308
- C5-C6: 1.506
- C6-C7: 1.508
- C7-C8: 1.502
- C8-C9: 1.506
- C9-C7: 1.500
- O1-H10: 0.959
- C2-H11: 1.092
- C2-H12: 1.089
- C3-H13: 1.084
- C5-H14: 1.085
- C6-H15: 1.094
- C6-H16: 1.090
- C7-H17: 1.082
- C8-H18: 1.081
- C8-H19: 1.079
- C9-H20: 1.080
- C9-H21: 1.079

angle: value (degrees)
- O1-C2-C3: 111.9
- C2-C3-C4: 122.8
- C3-C4-C5: 178.4
- C4-C5-C6: 124.1
- C5-C6-C7: 111.7
- C6-C7-C8: 119.1
- C6-C7-C9: 119.5
- C8-C7-C9: 60.2
- C7-C8-C9: 59.8
- C8-C9-C7: 59.9